**Computed bonds broken and formed (isolated molecules, 298.15 K, bond dissociation enthalpies in kJ/mol, from a machine-learned potential, ±2 kJ/mol)**

C#CC1CCCC1C(C)C + ClCl (chlorine) → CC(C)C1CCCC1Cl + C#CCl (chloroacetylene): ΔH -56 kJ/mol
  broken: C-C in C#CC1CCCC1C(C)C 512, Cl-Cl in ClCl (chlorine) 242
  formed: C-Cl in CC(C)C1CCCC1Cl 351, C-Cl in C#CCl (chloroacetylene) 459